Enthalpies of isomers, calculated (isolated molecules, 298.15 K)

C5H4N2O3 (±0.5 kcal/mol)

{"isomer": "N#CCC(=O)O/N=C/C=O", "delta_h_relative_to_the_lowest_isomer_listed_kcal_per_mol": 0.0}
{"isomer": "O=c1ccn([N+](=O)[O-])cc1", "delta_h_relative_to_the_lowest_isomer_listed_kcal_per_mol": 33.7}
{"isomer": "N#C[C@@H](C=O)/C=C/[N+](=O)[O-]", "delta_h_relative_to_the_lowest_isomer_listed_kcal_per_mol": 41.0}
{"isomer": "C#C/C=N/C(=O)C[N+](=O)[O-]", "delta_h_relative_to_the_lowest_isomer_listed_kcal_per_mol": 64.2}
{"isomer": "C#CCC(=O)/N=C\\[N+](=O)[O-]", "delta_h_relative_to_the_lowest_isomer_listed_kcal_per_mol": 64.3}

C9H18S (±0.5 kcal/mol)

{"isomer": "CC[C@@H]1CCCC[C@@H]1SC", "delta_h_relative_to_the_lowest_isomer_listed_kcal_per_mol": 0.0}
{"isomer": "CS[C@@H]1CCC[C@H]1C(C)C", "delta_h_relative_to_the_lowest_isomer_listed_kcal_per_mol": 2.8}

C12H14F3N3O4S (±1 kcal/mol)

{"isomer": "CS(=O)(=O)c1ccc(NC(=O)[C@@H]2CCOC[C@H]2C(F)(F)F)nn1", "delta_h_relative_to_the_lowest_isomer_listed_kcal_per_mol": 0.0}
{"isomer": "O=C(O[C@@]12CNCCC[C@H]1CCS2)c1noc(OC(F)(F)F)n1", "delta_h_relative_to_the_lowest_isomer_listed_kcal_per_mol": 10.4}
{"isomer": "CCO[C@@H]1C[C@]1(F)/C(=C\\c1nnsn1)C(F)(F)OCC(=O)OC", "delta_h_relative_to_the_lowest_isomer_listed_kcal_per_mol": 50.2}

C10H13NO4S2 (±0.3 kcal/mol)

{"isomer": "CS(=O)(=O)[C@@]1(C#N)CC[C@@H]2SC[C@H](C(=O)O)[C@@H]21", "delta_h_relative_to_the_lowest_isomer_listed_kcal_per_mol": 0.0}
{"isomer": "CS(=O)(=O)[C@@]1(C#N)CC[C@H]2SC[C@@H](C(=O)O)[C@H]21", "delta_h_relative_to_the_lowest_isomer_listed_kcal_per_mol": 5.3}
{"isomer": "CS(=O)(=O)[C@@]1(C#N)CC[C@H]2SC[C@@H](C(=O)O)[C@@H]21", "delta_h_relative_to_the_lowest_isomer_listed_kcal_per_mol": 8.3}
{"isomer": "CS(=O)(=O)[C@@]1(C#N)CC[C@@H]2SC[C@@H](C(=O)O)[C@H]21", "delta_h_relative_to_the_lowest_isomer_listed_kcal_per_mol": 12.0}

C8H13NO (±0.2 kcal/mol)

{"isomer": "C=CC[C@@H](C=C)O/C=C\\N", "delta_h_relative_to_the_lowest_isomer_listed_kcal_per_mol": 0.0}
{"isomer": "C=CC[C@@H](C=C)O/C=C/N", "delta_h_relative_to_the_lowest_isomer_listed_kcal_per_mol": 3.7}

C9H8ClFN2O3S2 (±0.3 kcal/mol)

{"isomer": "O=S(=O)(c1cccs1)[C@@H](Cl)N[C@@H](F)c1ccon1", "delta_h_relative_to_the_lowest_isomer_listed_kcal_per_mol": 0.0}
{"isomer": "O=S(=O)(c1cccs1)[C@@H](Cl)N[C@H](F)c1ccon1", "delta_h_relative_to_the_lowest_isomer_listed_kcal_per_mol": 0.9}

C11H14ClN3O2 (±0.7 kcal/mol)

{"isomer": "CC(=O)NCNC(=O)[C@@H](N)c1ccc(Cl)cc1", "delta_h_relative_to_the_lowest_isomer_listed_kcal_per_mol": 0.0}
{"isomer": "O=C(c1nc[nH]c1Cl)[C@@]12CCNC[C@@H]1OCC2", "delta_h_relative_to_the_lowest_isomer_listed_kcal_per_mol": 41.2}
{"isomer": "CO[C@@H](C[C@H](C)c1cnoc1)c1ncc(Cl)[nH]1", "delta_h_relative_to_the_lowest_isomer_listed_kcal_per_mol": 72.9}

C8H12N6SSi (±0.3 kcal/mol)

{"isomer": "C[Si](C)(C)c1cn(/C=N/c2cnsn2)nn1", "delta_h_relative_to_the_lowest_isomer_listed_kcal_per_mol": 0.0}
{"isomer": "C[Si](C)(C)c1cn(/C=N\\c2cnsn2)nn1", "delta_h_relative_to_the_lowest_isomer_listed_kcal_per_mol": 5.7}